## Calculated vibrations (gas phase, harmonic)

### C/N=C(/CN)Cc1ccc([N+](=O)[O-])cc1, C10H13N3O2

Frequencies (harmonic, cm-1): 12, 30, 53, 58, 82, 94, 116, 168, 194, 228, 264, 275, 312, 366, 394, 419, 446, 474, 529, 534, 628, 645, 666, 700, 747, 786, 812, 852, 859, 872, 917, 927, 948, 987, 999, 1036, 1070, 1116, 1122, 1124, 1135, 1154, 1180, 1190, 1202, 1216, 1265, 1299, 1342, 1352, 1381, 1387, 1406, 1440, 1447, 1476, 1481, 1494, 1526, 1535, 1586, 1648, 1655, 1681, 1735, 3018, 3021, 3052, 3059, 3093, 3101, 3112, 3186, 3193, 3234, 3235, 3500, 3572
Zero-point energy: 6.165 eV
Entropy at 298.15 K (vibrations below 60 cm^-1 counted as 60): 517.5 J/(mol K)
Rotational constants (GHz): 1.287, 0.264, 0.259

### CC(=O)N(C(=O)c1nsc(Cl)n1)c1c(/C=N\O)noc1O[C@@H](C)Cl, C11H9Cl2N5O5S

Frequencies (harmonic, cm-1): 14, 24, 35, 40, 47, 60, 68, 76, 90, 100, 106, 128, 148, 186, 196, 198, 224, 248, 272, 277, 289, 296, 310, 360, 380, 384, 406, 439, 441, 458, 462, 484, 534, 561, 564, 585, 626, 647, 680, 685, 688, 726, 752, 756, 761, 816, 852, 860, 903, 919, 941, 950, 975, 998, 1035, 1058, 1059, 1094, 1102, 1132, 1159, 1185, 1286, 1308, 1316, 1332, 1349, 1360, 1374, 1387, 1407, 1430, 1442, 1474, 1481, 1490, 1491, 1495, 1508, 1530, 1694, 1715, 1772, 1788, 3057, 3062, 3134, 3134, 3151, 3163, 3174, 3209, 3806
Zero-point energy: 5.838 eV
Entropy at 298.15 K (vibrations below 60 cm^-1 counted as 60): 682.5 J/(mol K)
Rotational constants (GHz): 0.367, 0.112, 0.100

### NC[C@@H]1C[C@H](c2ccccc2)CCC1=O, C13H17NO

Frequencies (harmonic, cm-1): 33, 55, 68, 105, 139, 169, 202, 238, 272, 283, 298, 314, 367, 411, 449, 464, 500, 541, 584, 617, 628, 709, 712, 738, 773, 814, 854, 858, 886, 899, 923, 928, 972, 987, 1000, 1006, 1018, 1048, 1056, 1068, 1086, 1094, 1124, 1132, 1139, 1173, 1182, 1201, 1204, 1220, 1241, 1260, 1288, 1303, 1318, 1340, 1345, 1355, 1361, 1376, 1400, 1408, 1436, 1478, 1488, 1490, 1502, 1507, 1533, 1632, 1653, 1656, 1765, 2993, 3007, 3017, 3026, 3031, 3038, 3069, 3078, 3089, 3119, 3168, 3170, 3186, 3194, 3208, 3510, 3595
Zero-point energy: 7.574 eV
Entropy at 298.15 K (vibrations below 60 cm^-1 counted as 60): 483.5 J/(mol K)
Rotational constants (GHz): 1.453, 0.288, 0.271

### CC(C)CNS(=O)(=O)CC=O, C6H13NO3S

Frequencies (harmonic, cm-1): 23, 40, 68, 84, 98, 176, 196, 219, 226, 254, 298, 338, 355, 404, 418, 499, 517, 524, 541, 612, 728, 841, 874, 907, 936, 941, 969, 980, 989, 1030, 1106, 1162, 1176, 1182, 1196, 1210, 1250, 1282, 1337, 1381, 1399, 1405, 1412, 1418, 1427, 1450, 1466, 1494, 1497, 1511, 1512, 1520, 1765, 2999, 3015, 3021, 3031, 3036, 3082, 3098, 3103, 3110, 3119, 3130, 3155, 3565
Zero-point energy: 5.400 eV
Entropy at 298.15 K (vibrations below 60 cm^-1 counted as 60): 474.7 J/(mol K)
Rotational constants (GHz): 1.457, 0.608, 0.496